Bonds broken and formed (calculated, gas phase, 298.15 K, bond dissociation enthalpies in kcal/mol, from a machine-learned potential, ±0.5 kcal/mol)

OCCC1CCCSC1 + water (O) -> hydrogen peroxide (OO) + CCC1CCCSC1; broken O-C in OCCC1CCCSC1 93.4, O-H in water (O) 118.6; formed O-O in hydrogen peroxide (OO) 50.1, C-H in CCC1CCCSC1 100.8; ΔH 212.0 - 150.9 = 61.1 kcal/mol

OCCC1CCNC1 + hydrogen chloride (Cl) -> OCCCl + pyrrolidine (C1CCNC1); broken C-C in OCCC1CCNC1 89.8, Cl-H in hydrogen chloride (Cl) 103.0; formed C-Cl in OCCCl 86.0, C-H in pyrrolidine (C1CCNC1) 97.3; ΔH 192.8 - 183.3 = 9.5 kcal/mol

OCCC1CCSCC1 + chloromethane (CCl) -> methanol (CO) + ClCCC1CCSCC1; broken O-C in OCCC1CCSCC1 93.6, C-Cl in chloromethane (CCl) 83.6; formed O-C in methanol (CO) 91.8, C-Cl in ClCCC1CCSCC1 84.0; ΔH 177.2 - 175.8 = 1.4 kcal/mol